A molecule relaxed and distorted, computed positions (Å). Atoms in the order of the SMILES, hydrogens last

# O=P(O)(O)OC[C@@H](O)c1ccncc1

9.998 eV higher:
atom x y z
O1 0.207 -0.021 3.390
P2 1.419 0.875 2.794
O3 1.463 2.422 2.663
O4 2.774 0.526 3.499
O5 1.759 0.390 1.379
C6 0.879 0.296 0.189
C7 -0.164 -0.706 0.308
O8 -1.147 -0.024 1.130
C9 -0.783 -0.678 -1.123
C10 -2.039 -0.048 -1.556
C11 -2.402 -0.146 -2.805
N12 -1.869 -0.860 -3.679
C13 -0.521 -1.247 -3.351
C14 0.162 -1.190 -2.187
H15 0.615 2.748 3.342
H16 2.786 -0.046 4.314
H17 1.620 0.169 -0.708
H18 0.509 1.434 0.120
H19 0.170 -1.451 0.457
H20 -0.708 -0.341 2.142
H21 -2.577 0.573 -0.631
H22 -3.407 0.418 -3.001
H23 -0.255 -1.581 -4.291
H24 0.799 -1.636 -2.059

Relaxed:
atom x y z
O1 0.393 0.123 3.465
P2 1.506 0.777 2.773
O3 1.295 2.319 2.516
O4 2.880 0.667 3.529
O5 1.890 0.241 1.359
C6 1.034 0.381 0.206
C7 -0.140 -0.592 0.231
O8 -1.127 -0.207 1.155
C9 -0.753 -0.619 -1.147
C10 -1.963 0.005 -1.417
C11 -2.451 -0.017 -2.720
N12 -1.829 -0.607 -3.741
C13 -0.669 -1.212 -3.468
C14 -0.096 -1.243 -2.204
H15 0.620 2.685 3.095
H16 2.814 0.066 4.275
H17 1.682 0.178 -0.641
H18 0.662 1.405 0.149
H19 0.251 -1.589 0.466
H20 -0.760 -0.258 2.051
H21 -2.515 0.488 -0.626
H22 -3.391 0.465 -2.953
H23 -0.176 -1.695 -4.302
H24 0.843 -1.760 -2.051